# Bond strengths (computed, gas phase, 298.15 K, ±0.6 kcal/mol)

## CS(=O)(=O)c1cccc(NC(=O)CC(N)=O)c1

| bond | radicals formed | bond dissociation enthalpy (kcal/mol) |
| --- | --- | --- |
| C-H | CS(=O)(=O)c1[c]ccc(NC(=O)CC(N)=O)c1 + hydrogen atom ([H]) | 115.0 |
| N-H | CS(=O)(=O)c1cccc(NC(=O)CC([NH])=O)c1 + hydrogen atom ([H]) | 114.8 |
| C-H | CS(=O)(=O)c1[c]c(NC(=O)CC(N)=O)ccc1 + hydrogen atom ([H]) | 113.9 |
| C-N | CS(=O)(=O)c1c[c]ccc1 + [NH]C(=O)CC(N)=O | 113.6 |
| C-H | CS(=O)(=O)c1cc[c]c(NC(=O)CC(N)=O)c1 + hydrogen atom ([H]) | 113.5 |
| C-H | CS(=O)(=O)c1c[c]cc(NC(=O)CC(N)=O)c1 + hydrogen atom ([H]) | 113.0 |
| C-H | [CH2]S(=O)(=O)c1cccc(NC(=O)CC(N)=O)c1 + hydrogen atom ([H]) | 104.3 |
| C-N | CS(=O)(=O)c1cccc(NC(=O)C[C]=O)c1 + amino radical ([NH2]) | 102.5 |
| N-H | CS(=O)(=O)c1cccc([N]C(=O)CC(N)=O)c1 + hydrogen atom ([H]) | 100.4 |
| C-H | CS(=O)(=O)c1cccc(NC(=O)[CH]C(N)=O)c1 + hydrogen atom ([H]) | 92.7 |
| C-N | CS(=O)(=O)c1cccc([NH])c1 + NC(=O)C[C]=O | 88.2 |
| C-C | CS(=O)(=O)c1cccc(N[C]=O)c1 + [CH2]C(N)=O | 87.5 |
| C-C | [CH2]C(=O)Nc1cccc(S(C)(=O)=O)c1 + N[C]=O | 86.7 |
| C-S | C[S](=O)=O + NC(=O)CC(=O)Nc1c[c]ccc1 | 83.1 |
| C-S | methyl radical ([CH3]) + NC(=O)CC(=O)Nc1cccc([S](=O)=O)c1 | 71.7 |

## CS(=O)(=O)c1cccc(NC(=O)CC2CC2)c1

| bond | radicals formed | bond dissociation enthalpy (kcal/mol) |
| --- | --- | --- |
| C-H | CS(=O)(=O)c1[c]ccc(NC(=O)CC2CC2)c1 + hydrogen atom ([H]) | 115.0 |
| C-H | CS(=O)(=O)c1[c]c(NC(=O)CC2CC2)ccc1 + hydrogen atom ([H]) | 114.2 |
| C-H | CS(=O)(=O)c1cc[c]c(NC(=O)CC2CC2)c1 + hydrogen atom ([H]) | 113.5 |
| C-H | CS(=O)(=O)c1c[c]cc(NC(=O)CC2CC2)c1 + hydrogen atom ([H]) | 113.0 |
| C-N | CS(=O)(=O)c1c[c]ccc1 + [NH]C(=O)CC1CC1 | 112.1 |
| C-H | CS(=O)(=O)c1cccc(NC(=O)CC2[CH]C2)c1 + hydrogen atom ([H]) | 109.2 |
| C-H | CS(=O)(=O)c1cccc(NC(=O)C[C]2CC2)c1 + hydrogen atom ([H]) | 106.4 |
| C-H | [CH2]S(=O)(=O)c1cccc(NC(=O)CC2CC2)c1 + hydrogen atom ([H]) | 104.3 |
| N-H | CS(=O)(=O)c1cccc([N]C(=O)CC2CC2)c1 + hydrogen atom ([H]) | 98.1 |
| C-C | [CH2]C(=O)Nc1cccc(S(C)(=O)=O)c1 + [CH]1CC1 | 96.4 |
| C-H | CS(=O)(=O)c1cccc(NC(=O)[CH]C2CC2)c1 + hydrogen atom ([H]) | 91.0 |
| C-C | CS(=O)(=O)c1cccc(N[C]=O)c1 + [CH2]C1CC1 | 86.4 |
| C-N | CS(=O)(=O)c1cccc([NH])c1 + O=[C]CC1CC1 | 86.0 |
| C-S | C[S](=O)=O + O=C(CC1CC1)Nc1c[c]ccc1 | 83.4 |
| C-S | methyl radical ([CH3]) + O=C(CC1CC1)Nc1cccc([S](=O)=O)c1 | 71.8 |